## Reaction energies (calculated, isolated molecules, 298.15 K, machine-learned potential, ±0.7 kcal/mol)

reaction: ΔH (kcal/mol) | ΔG (kcal/mol) | log10 K
- C#Cc1cc(-c2ccccc2)on1 + [H][H] -> C=Cc1cc(-c2ccccc2)on1: -44.7 | -35.8 | 26.2
- C#Cc1cc(Br)no1 + [H][H] -> C=Cc1cc(Br)no1: -45.4 | -36.6 | 26.8
- C#Cc1cc(Br)on1 + O[N+](=O)[O-] -> C#Cc1noc(Br)c1[N+](=O)[O-] + O: -19.4 | -18.0 | 13.2